Bond strengths, calculated (gas phase, 298.15 K, ±2 kJ/mol)

O=C(O)c1coc(C2CC2)n1:

| bond | radicals formed | bond dissociation enthalpy (kJ/mol) |
| --- | --- | --- |
| C-C | O=C(O)c1co[c]n1 + [CH]1CC1 | 522 |
| C-H | O=C(O)c1[c]oc(C2CC2)n1 + [H] (hydrogen atom) | 515 |
| C-C | O=[C]O + [c]1coc(C2CC2)n1 | 469 |
| O-H | [O]C(=O)c1coc(C2CC2)n1 + [H] (hydrogen atom) | 464 |
| C-O | O=[C]c1coc(C2CC2)n1 + [OH] (hydroxyl radical) | 460 |
| C-H | O=C(O)c1coc(C2[CH]C2)n1 + [H] (hydrogen atom) | 458 |
| C-H | O=C(O)c1coc([C]2CC2)n1 + [H] (hydrogen atom) | 422 |

O=C(O)c1coc(CO)n1:

| bond | radicals formed | bond dissociation enthalpy (kJ/mol) |
| --- | --- | --- |
| C-H | O=C(O)c1[c]oc(CO)n1 + [H] (hydrogen atom) | 514 |
| C-C | O=[C]O + OCc1n[c]co1 | 465 |
| O-H | [O]C(=O)c1coc(CO)n1 + [H] (hydrogen atom) | 464 |
| C-O | O=[C]c1coc(CO)n1 + [OH] (hydroxyl radical) | 458 |
| C-C | O=C(O)c1co[c]n1 + [CH2]O | 456 |
| O-H | [O]Cc1nc(C(=O)O)co1 + [H] (hydrogen atom) | 450 |
| C-H | O=C(O)c1coc([CH]O)n1 + [H] (hydrogen atom) | 342 |
| C-O | [CH2]c1nc(C(=O)O)co1 + [OH] (hydroxyl radical) | 337 |

O=C(O)c1coc(Cl)n1:

| bond | radicals formed | bond dissociation enthalpy (kJ/mol) |
| --- | --- | --- |
| C-H | O=C(O)c1[c]oc(Cl)n1 + [H] (hydrogen atom) | 516 |
| O-H | [O]C(=O)c1coc(Cl)n1 + [H] (hydrogen atom) | 466 |
| C-C | O=[C]O + Clc1n[c]co1 | 465 |
| C-O | O=[C]c1coc(Cl)n1 + [OH] (hydroxyl radical) | 460 |
| C-Cl | O=C(O)c1co[c]n1 + [Cl] (chlorine atom) | 418 |

O=C(O)c1coc(F)n1:

| bond | radicals formed | bond dissociation enthalpy (kJ/mol) |
| --- | --- | --- |
| C-F | O=C(O)c1co[c]n1 + [F] (fluorine atom) | 550 |
| C-H | O=C(O)c1[c]oc(F)n1 + [H] (hydrogen atom) | 518 |
| O-H | [O]C(=O)c1coc(F)n1 + [H] (hydrogen atom) | 466 |
| C-C | O=[C]O + Fc1n[c]co1 | 465 |
| C-O | O=[C]c1coc(F)n1 + [OH] (hydroxyl radical) | 459 |

O=C(O)c1coc(S)n1:

| bond | radicals formed | bond dissociation enthalpy (kJ/mol) |
| --- | --- | --- |
| C-H | O=C(O)c1[c]oc(S)n1 + [H] (hydrogen atom) | 517 |
| C-C | O=[C]O + Sc1n[c]co1 | 466 |
| O-H | [O]C(=O)c1coc(S)n1 + [H] (hydrogen atom) | 465 |
| C-O | O=[C]c1coc(S)n1 + [OH] (hydroxyl radical) | 459 |
| C-S | O=C(O)c1co[c]n1 + [SH] (sulfanyl radical) | 396 |
| S-H | O=C(O)c1coc([S])n1 + [H] (hydrogen atom) | 340 |

O=C(O)c1cocn1:

| bond | radicals formed | bond dissociation enthalpy (kJ/mol) |
| --- | --- | --- |
| C-H | O=C(O)c1[c]ocn1 + [H] (hydrogen atom) | 517 |
| C-H | O=C(O)c1co[c]n1 + [H] (hydrogen atom) | 503 |
| C-C | O=[C]O + [c]1cocn1 | 467 |
| O-H | [O]C(=O)c1cocn1 + [H] (hydrogen atom) | 466 |
| C-O | O=[C]c1cocn1 + [OH] (hydroxyl radical) | 461 |

O=C(O)c1nc(CO)co1:

| bond | radicals formed | bond dissociation enthalpy (kJ/mol) |
| --- | --- | --- |
| C-H | O=C(O)c1nc(CO)[c]o1 + [H] (hydrogen atom) | 513 |
| O-H | [O]C(=O)c1nc(CO)co1 + [H] (hydrogen atom) | 467 |
| C-O | O=[C]c1nc(CO)co1 + [OH] (hydroxyl radical) | 459 |
| C-C | O=[C]O + OCc1co[c]n1 | 451 |
| C-C | O=C(O)c1n[c]co1 + [CH2]O | 450 |
| O-H | [O]Cc1coc(C(=O)O)n1 + [H] (hydrogen atom) | 443 |
| C-H | O=C(O)c1nc([CH]O)co1 + [H] (hydrogen atom) | 352 |
| C-O | [CH2]c1coc(C(=O)O)n1 + [OH] (hydroxyl radical) | 345 |

O=C(O)c1nc(Cc2ccccc2)co1:

| bond | radicals formed | bond dissociation enthalpy (kJ/mol) |
| --- | --- | --- |
| C-H | O=C(O)c1nc(Cc2ccccc2)[c]o1 + [H] (hydrogen atom) | 510 |
| C-H | O=C(O)c1nc(Cc2cc[c]cc2)co1 + [H] (hydrogen atom) | 473 |
| C-H | O=C(O)c1nc(Cc2c[c]ccc2)co1 + [H] (hydrogen atom) | 472 |
| C-H | O=C(O)c1nc(Cc2[c]cccc2)co1 + [H] (hydrogen atom) | 471 |
| O-H | [O]C(=O)c1nc(Cc2ccccc2)co1 + [H] (hydrogen atom) | 463 |
| C-O | O=[C]c1nc(Cc2ccccc2)co1 + [OH] (hydroxyl radical) | 460 |
| C-C | O=[C]O + [c]1nc(Cc2ccccc2)co1 | 449 |
| C-C | O=C(O)c1n[c]co1 + [CH2]c1ccccc1 (benzyl radical) | 416 |
| C-C | [CH2]c1coc(C(=O)O)n1 + [c]1ccccc1 (phenyl radical) | 385 |
| C-H | O=C(O)c1nc([CH]c2ccccc2)co1 + [H] (hydrogen atom) | 343 |